Enthalpies of homolysis (calculated, gas phase, 298.15 K, machine-learned potential, ±0.02 eV)

C=CC(OC(=O)COc1ccccc1)C(C)(C)C:

bond	radicals formed	enthalpy of homolysis (eV)
C-O	[CH2]C(=O)OC(C=C)C(C)(C)C + [O]c1ccccc1	2.662
C-C	C=C[CH]OC(=O)COc1ccccc1 + C[C](C)C	3.195
C-O	C=C[CH]C(C)(C)C + [O]C(=O)COc1ccccc1	3.419
C-H	C=C[C](OC(=O)COc1ccccc1)C(C)(C)C + [H]	3.735
C-C	C=CC(OC(=O)COc1ccccc1)[C](C)C + [CH3]	3.782
C-C	C=CC(O[C]=O)C(C)(C)C + [CH2]Oc1ccccc1	3.847
C-H	C=CC(OC(=O)[CH]Oc1ccccc1)C(C)(C)C + [H]	3.932
C-C	[CH]=C + CC(C)(C)[CH]OC(=O)COc1ccccc1	4.320
C-O	C=CC([O])C(C)(C)C + O=[C]COc1ccccc1	4.407
C-H	[CH2]C(C)(C)C(C=C)OC(=O)COc1ccccc1 + [H]	4.441
C-O	C=CC(OC(=O)C[O])C(C)(C)C + [c]1ccccc1	4.485
C-H	C=[C]C(OC(=O)COc1ccccc1)C(C)(C)C + [H]	4.705
C-H	[CH]=CC(OC(=O)COc1ccccc1)C(C)(C)C + [H]	4.836
C-H	C=CC(OC(=O)COc1c[c]ccc1)C(C)(C)C + [H]	4.885
C-H	C=CC(OC(=O)COc1[c]cccc1)C(C)(C)C + [H]	4.886
C-H	C=CC(OC(=O)COc1cc[c]cc1)C(C)(C)C + [H]	4.931

C=CC(OC(=O)COc1ccccc1)C1CCC1:

bond	radicals formed	enthalpy of homolysis (eV)
C-O	[CH2]C(=O)OC(C=C)C1CCC1 + [O]c1ccccc1	2.658
C-C	C=C[CH]OC(=O)COc1ccccc1 + [CH]1CCC1	3.362
C-O	C=C[CH]C1CCC1 + [O]C(=O)COc1ccccc1	3.404
C-H	C=C[C](OC(=O)COc1ccccc1)C1CCC1 + [H]	3.721
C-C	C=CC(O[C]=O)C1CCC1 + [CH2]Oc1ccccc1	3.838
C-H	C=CC(OC(=O)[CH]Oc1ccccc1)C1CCC1 + [H]	3.946
C-H	C=CC(OC(=O)COc1ccccc1)[C]1CCC1 + [H]	4.281
C-C	[CH]=C + O=C(COc1ccccc1)O[CH]C1CCC1	4.291
C-H	C=CC(OC(=O)COc1ccccc1)C1C[CH]C1 + [H]	4.305
C-H	C=CC(OC(=O)COc1ccccc1)C1[CH]CC1 + [H]	4.321
C-O	C=CC([O])C1CCC1 + O=[C]COc1ccccc1	4.372
C-O	C=CC(OC(=O)C[O])C1CCC1 + [c]1ccccc1	4.483
C-H	C=[C]C(OC(=O)COc1ccccc1)C1CCC1 + [H]	4.739
C-H	[CH]=CC(OC(=O)COc1ccccc1)C1CCC1 + [H]	4.839
C-H	C=CC(OC(=O)COc1[c]cccc1)C1CCC1 + [H]	4.880
C-H	C=CC(OC(=O)COc1c[c]ccc1)C1CCC1 + [H]	4.885
C-H	C=CC(OC(=O)COc1cc[c]cc1)C1CCC1 + [H]	4.936

C=CC(OC(=O)COc1ccccc1)P(C)C:

bond	radicals formed	enthalpy of homolysis (eV)
C-P	C=C[CH]OC(=O)COc1ccccc1 + C[P]C	2.492
C-O	[CH2]C(=O)OC(C=C)P(C)C + [O]c1ccccc1	2.625
C-O	C=C[CH]P(C)C + [O]C(=O)COc1ccccc1	3.232
C-P	C=CC(OC(=O)COc1ccccc1)[P]C + [CH3]	3.282
C-H	C=C[C](OC(=O)COc1ccccc1)P(C)C + [H]	3.727
C-C	C=CC(O[C]=O)P(C)C + [CH2]Oc1ccccc1	3.825
C-O	C=CC([O])P(C)C + O=[C]COc1ccccc1	3.901
C-H	C=CC(OC(=O)[CH]Oc1ccccc1)P(C)C + [H]	3.939
C-C	[CH]=C + CP(C)[CH]OC(=O)COc1ccccc1	4.164
C-H	[CH2]P(C)C(C=C)OC(=O)COc1ccccc1 + [H]	4.266
C-O	C=CC(OC(=O)C[O])P(C)C + [c]1ccccc1	4.454
C-H	C=[C]C(OC(=O)COc1ccccc1)P(C)C + [H]	4.761
C-H	[CH]=CC(OC(=O)COc1ccccc1)P(C)C + [H]	4.847
C-H	C=CC(OC(=O)COc1c[c]ccc1)P(C)C + [H]	4.888
C-H	C=CC(OC(=O)COc1[c]cccc1)P(C)C + [H]	4.918
C-H	C=CC(OC(=O)COc1cc[c]cc1)P(C)C + [H]	4.933

C=CC(OC(=O)CP(C)C)C(=O)O:

bond	radicals formed	enthalpy of homolysis (eV)
C-O	C=C[CH]C(=O)O + CP(C)CC([O])=O	2.986
C-P	[CH2]C(=O)OC(C=C)C(=O)O + C[P]C	3.135
C-C	C=C[CH]OC(=O)CP(C)C + O=[C]O	3.233
C-P	C=CC(OC(=O)C[P]C)C(=O)O + [CH3]	3.289
C-H	C=C[C](OC(=O)CP(C)C)C(=O)O + [H]	3.575
C-H	C=CC(OC(=O)[CH]P(C)C)C(=O)O + [H]	4.011
C-C	C=CC(O[C]=O)C(=O)O + [CH2]P(C)C	4.028
C-C	[CH]=C + CP(C)CC(=O)O[CH]C(=O)O	4.164
C-H	[CH2]P(C)CC(=O)OC(C=C)C(=O)O + [H]	4.273
C-O	C=CC([O])C(=O)O + CP(C)C[C]=O	4.408
C-O	C=CC([C]=O)OC(=O)CP(C)C + [OH]	4.769
C-H	C=[C]C(OC(=O)CP(C)C)C(=O)O + [H]	4.798
O-H	C=CC(OC(=O)CP(C)C)C([O])=O + [H]	4.823
C-H	[CH]=CC(OC(=O)CP(C)C)C(=O)O + [H]	4.868

C=CC(OC(=O)CP(C)C)C1CO1:

bond	radicals formed	enthalpy of homolysis (eV)
C-P	[CH2]C(=O)OC(C=C)C1CO1 + C[P]C	3.080
C-O	C=C[CH]C1CO1 + CP(C)CC([O])=O	3.169
C-P	C=CC(OC(=O)C[P]C)C1CO1 + [CH3]	3.275
C-C	C=C[CH]OC(=O)CP(C)C + [CH]1CO1	3.456
C-H	C=C[C](OC(=O)CP(C)C)C1CO1 + [H]	3.696
C-C	C=CC(O[C]=O)C1CO1 + [CH2]P(C)C	3.914
C-H	C=CC(OC(=O)[CH]P(C)C)C1CO1 + [H]	3.940
C-H	[CH2]P(C)CC(=O)OC(C=C)C1CO1 + [H]	4.208
C-C	[CH]=C + CP(C)CC(=O)O[CH]C1CO1	4.220
C-O	C=CC([O])C1CO1 + CP(C)C[C]=O	4.380
C-H	C=CC(OC(=O)CP(C)C)[C]1CO1 + [H]	4.496
C-H	C=CC(OC(=O)CP(C)C)C1[CH]O1 + [H]	4.500
C-H	C=[C]C(OC(=O)CP(C)C)C1CO1 + [H]	4.756
C-H	[CH]=CC(OC(=O)CP(C)C)C1CO1 + [H]	4.841

C=CC(OC(=O)CP(C)C)SC:

bond	radicals formed	enthalpy of homolysis (eV)
C-S	C=C[CH]OC(=O)CP(C)C + C[S]	2.444
C-O	C=C[CH]SC + CP(C)CC([O])=O	3.021
C-P	[CH2]C(=O)OC(C=C)SC + C[P]C	3.049
C-S	C=CC([S])OC(=O)CP(C)C + [CH3]	3.231
C-P	C=CC(OC(=O)C[P]C)SC + [CH3]	3.285
C-H	C=C[C](OC(=O)CP(C)C)SC + [H]	3.632
C-C	C=CC(O[C]=O)SC + [CH2]P(C)C	3.874
C-H	C=CC(OC(=O)[CH]P(C)C)SC + [H]	3.984
C-O	C=CC([O])SC + CP(C)C[C]=O	4.096
C-C	[CH]=C + CS[CH]OC(=O)CP(C)C	4.121
C-H	[CH2]SC(C=C)OC(=O)CP(C)C + [H]	4.126
C-H	[CH2]P(C)CC(=O)OC(C=C)SC + [H]	4.225
C-H	C=[C]C(OC(=O)CP(C)C)SC + [H]	4.781
C-H	[CH]=CC(OC(=O)CP(C)C)SC + [H]	4.851

C=CC(OC(=O)CS(C)(=O)=O)C(N)=O:

bond	radicals formed	enthalpy of homolysis (eV)
C-S	[CH2]C(=O)OC(C=C)C(N)=O + C[S](=O)=O	2.975
C-C	C=C[CH]OC(=O)CS(C)(=O)=O + N[C]=O	3.189
C-S	C=CC(OC(=O)C[S](=O)=O)C(N)=O + [CH3]	3.241
C-O	C=C[CH]C(N)=O + CS(=O)(=O)CC([O])=O	3.299
C-H	C=C[C](OC(=O)CS(C)(=O)=O)C(N)=O + [H]	3.618
C-C	C=CC(O[C]=O)C(N)=O + [CH2]S(C)(=O)=O	4.170
C-C	[CH]=C + CS(=O)(=O)CC(=O)O[CH]C(N)=O	4.206
C-O	C=CC([O])C(N)=O + CS(=O)(=O)C[C]=O	4.421
C-N	C=CC([C]=O)OC(=O)CS(C)(=O)=O + [NH2]	4.495
C-H	C=CC(OC(=O)[CH]S(C)(=O)=O)C(N)=O + [H]	4.508
C-H	[CH2]S(=O)(=O)CC(=O)OC(C=C)C(N)=O + [H]	4.517
C-H	C=[C]C(OC(=O)CS(C)(=O)=O)C(N)=O + [H]	4.797
C-H	[CH]=CC(OC(=O)CS(C)(=O)=O)C(N)=O + [H]	4.861
N-H	C=CC(OC(=O)CS(C)(=O)=O)C([NH])=O + [H]	5.039

C=CC(OC(=O)CS(C)=O)C1CC1:

bond	radicals formed	enthalpy of homolysis (eV)
C-S	[CH2]C(=O)OC(C=C)C1CC1 + C[S]=O	2.122
C-S	C=CC(OC(=O)C[S]=O)C1CC1 + [CH3]	2.416
C-O	C=C[CH]C1CC1 + CS(=O)CC([O])=O	3.324
C-C	C=C[CH]OC(=O)CS(C)=O + [CH]1CC1	3.689
C-H	C=C[C](OC(=O)CS(C)=O)C1CC1 + [H]	3.711
C-C	C=CC(O[C]=O)C1CC1 + [CH2]S(C)=O	3.951
C-H	C=CC(OC(=O)[CH]S(C)=O)C1CC1 + [H]	4.133
C-C	[CH]=C + CS(=O)CC(=O)O[CH]C1CC1	4.258
C-O	C=CC([O])C1CC1 + CS(=O)C[C]=O	4.401
C-H	[CH2]S(=O)CC(=O)OC(C=C)C1CC1 + [H]	4.435
C-H	C=CC(OC(=O)CS(C)=O)[C]1CC1 + [H]	4.686
C-H	C=[C]C(OC(=O)CS(C)=O)C1CC1 + [H]	4.705
C-H	C=CC(OC(=O)CS(C)=O)C1[CH]C1 + [H]	4.732
C-H	[CH]=CC(OC(=O)CS(C)=O)C1CC1 + [H]	4.856